Electron affinities of radicals, computed (isolated molecules, 298.15 K, from a machine-learned potential, ±2 kJ/mol)

radical: anion, electron affinity (kJ/mol)
C1CC2OCSCC2[N]1: C1CC2OCSCC2[N-]1, 100